# Calculated geometry (gas phase, Å, at the energy minimum)

17
C5H8ClNO2
C 0.0876 -1.2801 0.5238
O -2.0171 1.6465 0.7685
C 1.5268 -1.2057 1.0062
H 0.0977 -1.8141 -0.4301
H -2.7096 1.7613 1.4223
C -0.5375 0.0645 0.3294
H -0.5207 -1.8412 1.2300
C -0.2338 0.7152 -2.1253
H 1.9470 -2.2015 1.1074
H -0.2639 1.5407 -2.8230
H 2.1415 -0.6202 0.3314
Cl 1.6360 -0.4369 2.6148
O 1.0391 0.4679 -1.5302
N -1.5258 0.3668 1.0813
H 0.1247 2.0196 -0.3980
H -0.7864 -0.1732 -2.4047
C -0.0056 0.9905 -0.7040

Structure: O/N=C(/CCCl)[C@@H]1CO1

16
C4H5ClF3NO2
O 1.0691 -2.5427 -0.0951
C -0.2131 0.8303 -0.4974
C -1.0989 -0.3757 2.0041
O -0.6810 -1.1367 0.9674
N 0.9505 -1.2651 -0.6291
C 0.0736 -0.5639 -0.0361
F -1.5812 -1.1858 2.9213
F -2.0591 0.4801 1.6556
H -1.2615 0.8970 -0.7898
H -0.0691 1.5327 0.3231
H 1.7629 -2.9229 -0.6388
C 0.6756 1.2256 -1.6599
H 1.7256 1.1916 -1.3928
Cl 0.3025 2.9035 -2.1395
F -0.1051 0.3351 2.5338
H 0.5091 0.5967 -2.5268

Structure: O/N=C(/CCCl)OC(F)(F)F

16
C4H5ClF3NO2
C -2.3981 0.4482 -0.6922
H 0.4719 -2.9766 -0.6305
F -2.0712 0.2529 -1.9601
H 1.2485 -0.6121 1.5796
O 0.7030 -2.1640 -0.1752
C -0.3132 -0.2612 0.2035
C 1.9129 0.7944 0.1032
F -3.1127 -0.5834 -0.2740
N -0.4375 -1.3761 -0.3898
H 2.2905 0.0334 -0.5717
H 0.4899 0.9860 1.7086
O -1.3083 0.6816 0.0957
H 1.5401 1.6401 -0.4671
Cl 3.2909 1.3789 1.0682
C 0.8390 0.2230 1.0171
F -3.1458 1.5349 -0.6153

Structure: O/N=C(\CCCl)OC(F)(F)F

23
C9H10ClNO2
H 1.2692 2.9237 2.7886
C 0.2012 0.7708 0.4236
H 2.3241 -1.1789 2.1638
H -2.6619 -0.0741 -2.1291
C 0.3182 1.9543 1.1364
C 0.9125 -0.3642 0.7821
O 1.4678 0.5454 -2.0116
C 1.1719 2.0032 2.2309
H -2.3607 -1.1629 0.1332
H -1.7518 -1.4063 -2.8588
C -0.6177 -0.1052 -1.6404
H -0.2547 2.8156 0.8255
H 0.8067 -1.2780 0.2146
C -2.3557 -1.7054 -0.8081
Cl -1.2793 -3.1147 -0.5908
C -1.8869 -0.8245 -1.9509
N 0.4005 -0.2735 -2.3886
O -0.7264 0.7738 -0.6067
H 2.1414 0.3035 -2.6509
C 1.7648 -0.2990 1.8791
C 1.8993 0.8782 2.6060
H -3.3469 -2.1004 -1.0039
H 2.5644 0.9189 3.4561

Structure: O/N=C(/CCCl)Oc1ccccc1